Geometry and vibrations (calculated, gas phase, Å, at the energy minimum):

**CC/C(CCO)=N/C, C6H13NO**

21
CC/C(CCO)=N/C C6H13NO
C 1.26 1.13 -0.51
N -1.08 0.65 -0.73
H 1.11 -1.92 0.32
C 1.18 1.76 -1.89
H 2.14 2.18 -2.17
H 2.04 0.36 -0.48
H -2.67 -0.63 -1.07
C -2.34 0.07 -0.30
H 1.56 1.88 0.23
O 0.45 -2.40 2.23
H 0.98 0.07 1.81
C 0.25 -1.75 0.99
C -0.03 0.51 -0.03
H -0.76 -0.12 1.91
H -0.64 -2.13 0.49
H 0.43 2.54 -1.92
C 0.10 -0.27 1.27
H -2.32 -0.46 0.66
H -3.08 0.86 -0.25
H 0.90 1.02 -2.64
H 0.53 -3.35 2.07

Frequencies (harmonic, cm-1): 52, 82, 89, 142, 183, 214, 226, 262, 274, 340, 381, 464, 554, 616, 769, 802, 832, 970, 1017, 1037, 1062, 1074, 1096, 1133, 1137, 1148, 1205, 1240, 1256, 1294, 1320, 1336, 1396, 1420, 1439, 1455, 1474, 1491, 1496, 1502, 1507, 1524, 1535, 1727, 3007, 3013, 3024, 3043, 3047, 3051, 3066, 3097, 3108, 3116, 3126, 3137, 3854
Zero-point energy: 492.0 kJ/mol
Entropy at 298.15 K (vibrations below 60 cm^-1 counted as 60): 414.1 J/(mol K)
Rotational constants (GHz): 2.744, 1.207, 0.912

**CN[C@@H]1CCCC[C@@]1(NO)C(C)(C)C, C11H24N2O**

38
CN[C@@H]1CCCC[C@@]1(NO)C(C)(C)C C11H24N2O
C 2.44 2.17 0.41
H -2.25 -0.01 -2.94
H 1.66 -0.96 1.98
H 2.63 2.26 1.49
H 0.12 1.41 0.88
H 3.38 2.36 -0.12
H 0.01 -3.42 -0.48
H 1.37 -1.36 -0.98
C -0.98 1.70 -1.29
C -2.02 -0.43 -1.96
H -0.04 0.57 -3.47
N 1.91 0.88 -0.00
H 0.42 -1.02 -2.88
H -0.79 0.46 3.11
C -0.20 -0.46 -0.11
H 2.62 0.17 0.17
C -1.40 -0.87 0.76
C -0.20 -0.44 2.91
C 0.70 0.50 0.73
H -1.46 2.08 -2.19
O -0.07 -2.65 -1.05
N 0.65 -1.64 -0.32
H 0.09 -0.85 3.89
H -1.65 1.90 -0.45
H -0.46 -2.36 2.00
H 1.29 0.44 -2.31
H 1.64 0.67 2.65
H -0.05 2.26 -1.14
C 0.32 0.03 -2.59
H -1.99 -1.60 0.22
H -1.94 -1.69 2.67
C 1.04 -0.07 2.11
H 1.74 2.95 0.13
C -0.71 0.20 -1.46
C -1.03 -1.44 2.13
H -2.86 -0.21 -1.31
H -1.93 -1.51 -2.06
H -2.03 0.01 0.90

Frequencies (harmonic, cm-1): 74, 101, 108, 133, 170, 177, 193, 240, 276, 284, 286, 302, 309, 324, 326, 349, 357, 366, 385, 395, 409, 432, 446, 502, 519, 559, 640, 687, 785, 811, 832, 878, 892, 923, 940, 944, 954, 959, 965, 991, 1010, 1038, 1047, 1055, 1075, 1095, 1111, 1121, 1143, 1173, 1183, 1196, 1228, 1240, 1259, 1269, 1275, 1304, 1318, 1345, 1355, 1371, 1378, 1387, 1393, 1394, 1397, 1402, 1423, 1460, 1479, 1482, 1482, 1491, 1494, 1500, 1503, 1504, 1505, 1513, 1521, 1522, 1529, 1541, 2985, 3013, 3025, 3029, 3030, 3032, 3034, 3037, 3059, 3071, 3073, 3079, 3085, 3092, 3097, 3102, 3118, 3119, 3122, 3136, 3142, 3490, 3501, 3830
Zero-point energy: 921.3 kJ/mol
Entropy at 298.15 K (vibrations below 60 cm^-1 counted as 60): 498.6 J/(mol K)
Rotational constants (GHz): 0.779, 0.682, 0.506

**C1CC[C@@H]2CCO[C@@H]2NC1, C8H15NO**

25
C1CC[C@@H]2CCO[C@@H]2NC1 C8H15NO
H -2.41 -1.70 -1.09
H 1.31 1.57 -0.16
H -0.47 -2.33 -2.45
C -1.55 -1.04 -1.15
H 0.21 3.05 1.85
H -0.22 -2.66 -0.74
H -2.36 -0.09 0.46
H 1.17 -1.35 0.62
O -1.20 1.81 0.98
C 1.42 -0.58 -0.11
H -0.85 1.36 -0.97
H 1.79 1.25 2.22
C -0.31 -1.86 -1.47
H 1.78 -1.73 -1.89
C 0.79 0.74 0.33
H 0.49 0.05 2.34
N -1.44 -0.34 0.13
C 0.81 0.97 1.84
C 1.00 -1.08 -1.49
H 0.92 -0.24 -2.19
H -0.73 2.04 2.97
C -0.70 0.91 0.02
H -1.73 -0.33 -1.97
H 2.50 -0.46 -0.08
C -0.23 2.06 2.00

Frequencies (harmonic, cm-1): 70, 140, 179, 267, 284, 292, 367, 401, 433, 508, 563, 590, 708, 780, 818, 847, 873, 888, 908, 948, 958, 990, 1003, 1020, 1064, 1073, 1106, 1132, 1149, 1160, 1200, 1215, 1227, 1237, 1250, 1284, 1302, 1315, 1339, 1358, 1371, 1376, 1390, 1390, 1400, 1412, 1429, 1476, 1482, 1489, 1495, 1499, 1504, 1536, 2936, 2953, 3016, 3022, 3026, 3027, 3033, 3060, 3069, 3074, 3079, 3084, 3101, 3120, 3535
Zero-point energy: 601.9 kJ/mol
Entropy at 298.15 K (vibrations below 60 cm^-1 counted as 60): 381.6 J/(mol K)
Rotational constants (GHz): 2.460, 1.107, 0.851

**NCn1ncc2ccccc21, C8H9N3**

20
NCn1ncc2ccccc21 C8H9N3
H 1.62 -0.49 -1.50
C -1.50 0.00 1.57
H -3.32 -0.76 -0.67
H 2.21 0.15 2.38
C -2.25 -0.70 -0.84
N -0.32 0.26 2.11
C 0.56 -0.55 -1.31
N 0.60 0.06 1.13
C 0.01 -0.28 -0.05
H 1.69 2.39 1.87
C -0.33 -0.88 -2.32
H -2.39 0.08 2.17
H 0.05 -1.09 -3.31
H -2.37 -1.23 -2.90
C -1.72 -0.96 -2.09
H 2.59 -0.11 0.68
H 2.02 2.17 0.28
C 1.97 0.45 1.37
N 2.25 1.86 1.22
C -1.37 -0.35 0.20

Frequencies (harmonic, cm-1): 50, 79, 215, 226, 235, 352, 424, 433, 475, 544, 578, 601, 653, 733, 751, 765, 775, 846, 864, 878, 901, 924, 956, 989, 1026, 1058, 1134, 1138, 1164, 1190, 1227, 1269, 1322, 1344, 1392, 1398, 1407, 1423, 1463, 1493, 1503, 1538, 1621, 1664, 1673, 3090, 3149, 3183, 3191, 3200, 3209, 3251, 3512, 3600
Zero-point energy: 431.1 kJ/mol
Entropy at 298.15 K (vibrations below 60 cm^-1 counted as 60): 388.4 J/(mol K)
Rotational constants (GHz): 2.217, 0.930, 0.697